**Reaction thermochemistry (computed, gas phase, 298.15 K, from a machine-learned potential, ±3 kJ/mol)**

reaction: type, heat of reaction (kJ/mol)
O=C(F)CF + methane (C) -> CC(=O)F + fluoromethane (CF): exchange of groups with methane, -4.5
O=C(F)CF + chlorine (ClCl) -> O=C(F)C(F)Cl + hydrogen chloride (Cl): chlorination of a saturated carbon, -104.3
O=C(O)C(=O)CC1CO1 + methane (C) -> acetic acid (CC(=O)O) + O=CCC1CO1: exchange of groups with methane, 10.0
O=C(O)C(=O)CC1CO1 + water (O) -> O=C(O)C(O)(O)CC1CO1: hydration of the carbonyl group, -38.1
O=C(O)C(=O)CCCO + methanol (CO) -> COC(=O)C(=O)CCCO + water (O): esterification with methanol, -10.3
O=C(O)C(=O)CCCO + methylamine (CN) -> CNC(=O)C(=O)CCCO + water (O): condensation of the acid with methylamine, -40.4
O=C(O)C(=O)CCO + water (O) -> O=C(O)C(O)(O)CCO: hydration of the carbonyl group, -35.4
O=C(O)C(=O)CCO -> C=CC(=O)C(=O)O + water (O): loss of water, 39.0
O=C(O)C(=O)COc1ccccc1 + hydrogen cyanide (C#N) -> N#CC(O)(COc1ccccc1)C(=O)O: addition of hydrogen cyanide to the carbonyl group, -59.9
O=C(O)C(=O)COc1ccccc1 + methylamine (CN) -> CNC(=O)C(=O)COc1ccccc1 + water (O): condensation of the acid with methylamine, -50.0
O=C(O)C(=O)C[SiH3] + methylamine (CN) -> CNC(=O)C(=O)C[SiH3] + water (O): condensation of the acid with methylamine, -46.9
O=C(O)C(=O)C[SiH3] + methanol (CO) -> COC(O)(C[SiH3])C(=O)O: addition of methanol to the carbonyl group, -37.1
O=C(O)C(=O)Cc1ccc(Cl)cc1 + methylamine (CN) -> CN=C(Cc1ccc(Cl)cc1)C(=O)O + water (O): imine formation with methylamine, -27.4
O=C(O)C(=O)Cc1ccc(Cl)cc1 + methane (C) -> pyruvic acid (CC(=O)C(=O)O) + Cc1ccc(Cl)cc1: exchange of groups with methane, 6.2
O=C(O)C(=O)Cc1ccc(F)cc1 + water (O) -> O=C(O)C(O)(O)Cc1ccc(F)cc1: hydration of the carbonyl group, -31.6
O=C(O)C(=O)Cc1ccc(F)cc1 + hydrogen ([H][H]) -> O=C(O)C(O)Cc1ccc(F)cc1: hydrogenation of the C=O bond, -85.9